## Calculated proton affinities of Nc1nncn1C(=O)O (gas phase, 298.15 K, machine-learned potential, ±2 kJ/mol)

ion formed,atom,proton affinity (kJ/mol)
Nc1[nH+]ncn1C(=O)O,N,936
Nc1n[nH+]cn1C(=O)O,N,923
[NH3+]c1nncn1C(=O)O,N,812
Nc1nncn1C(O)=[OH+],O,757